Computed bonds broken and formed (gas phase, 298.15 K, bond dissociation enthalpies in kcal/mol, machine-learned potential, ±0.5 kcal/mol):

N#CC(O)(O)CCO + Br -> OCCC(O)(O)Br + C#N: ΔH 2.0 kcal/mol
  broken: C-C in N#CC(O)(O)CCO 111.1, Br-H in Br 87.2
  formed: C-Br in OCCC(O)(O)Br 70.0, C-H in C#N 126.3

C#Cc1cscc1C=C + N -> C#Cc1cscc1N + C=C: ΔH 9.4 kcal/mol
  broken: C-C in C#Cc1cscc1C=C 119.8, N-H in N 107.2
  formed: C-N in C#Cc1cscc1N 107.1, C-H in C=C 110.5

CCCC(N)(O)OC + N -> NN + CCCC(O)OC: ΔH 36.3 kcal/mol
  broken: N-C in CCCC(N)(O)OC 91.0, N-H in N 107.2
  formed: N-N in NN 65.4, C-H in CCCC(O)OC 96.5

O=Cc1cscc1S + ClCl -> Cl + O=Cc1c(S)csc1Cl: ΔH -24.1 kcal/mol
  broken: H-C in O=Cc1cscc1S 118.2, Cl-Cl in ClCl 57.8
  formed: H-Cl in Cl 103.0, C-Cl in O=Cc1c(S)csc1Cl 97.1